Effects of one substituent, computed (isolated molecules, 298.15 K, machine-learned potential, ±2 kJ/mol)

Bond dissociation enthalpy

substituent,molecule,product,bond dissociation enthalpy (kJ/mol)
chloro,CC(=O)Nc1cccc(Cl)c1,CC([NH])=O + Clc1c[c]ccc1,458.6
isopropyl,CC(=O)Nc1cccc(C(C)C)c1,CC([NH])=O + CC(C)c1c[c]ccc1,459.3
hydroxymethyl,CC(=O)Nc1cccc(CO)c1,CC([NH])=O + OCc1c[c]ccc1,459.4
fluoro,CC(=O)Nc1cccc(F)c1,CC([NH])=O + Fc1c[c]ccc1,459.6
acetoxy,CC(=O)Nc1cccc(OC(C)=O)c1,CC([NH])=O + CC(=O)Oc1c[c]ccc1,459.8
aminomethyl,CC(=O)Nc1cccc(CN)c1,CC([NH])=O + NCc1c[c]ccc1,460.1
amino,CC(=O)Nc1cccc(N)c1,CC([NH])=O + Nc1c[c]ccc1,460.6
dimethylamino,CC(=O)Nc1cccc(N(C)C)c1,CC([NH])=O + CN(C)c1c[c]ccc1,460.8
cyano,CC(=O)Nc1cccc(C#N)c1,CC([NH])=O + N#Cc1c[c]ccc1,461.0
methylthio,CSc1cccc(NC(C)=O)c1,CSc1c[c]ccc1 + CC([NH])=O,461.2
methoxy,COc1cccc(NC(C)=O)c1,COc1c[c]ccc1 + CC([NH])=O,461.2
methoxycarbonyl,COC(=O)c1cccc(NC(C)=O)c1,COC(=O)c1c[c]ccc1 + CC([NH])=O,461.2

substituent,molecule,product,bond dissociation enthalpy (kJ/mol)
benzyl,OCc1cccc(NCCc2ccccc2)c1,OCc1c[c]cc(NCCc2ccccc2)c1 + [H],469.3
isopropyl,CC(C)CNc1cccc(CO)c1,CC(C)CNc1c[c]cc(CO)c1 + [H],469.6
phenyl,OCc1cccc(NCc2ccccc2)c1,OCc1c[c]cc(NCc2ccccc2)c1 + [H],469.7
ethyl,CCCNc1cccc(CO)c1,CCCNc1c[c]cc(CO)c1 + [H],470.0
H,CNc1cccc(CO)c1,CNc1c[c]cc(CO)c1 + [H],470.2
methoxy,COCNc1cccc(CO)c1,COCNc1c[c]cc(CO)c1 + [H],470.2
ethynyl,C#CCNc1cccc(CO)c1,C#CCNc1c[c]cc(CO)c1 + [H],470.3
hydroxymethyl,OCCNc1cccc(CO)c1,OCCNc1c[c]cc(CO)c1 + [H],470.7
hydroxy,OCNc1cccc(CO)c1,OCNc1c[c]cc(CO)c1 + [H],471.0
carbamoyl,NC(=O)CNc1cccc(CO)c1,NC(=O)CNc1c[c]cc(CO)c1 + [H],471.3
bromo,OCc1cccc(NCBr)c1,OCc1c[c]cc(NCBr)c1 + [H],471.7
nitro,O=[N+]([O-])CNc1cccc(CO)c1,O=[N+]([O-])CNc1c[c]cc(CO)c1 + [H],471.9

Hydrolysis of the C(=O)-N bond with O

substituent,molecule,product,reaction enthalpy (kJ/mol)
fluoro,CC(=O)OC(F)NC(=O)c1ccccc1,CC(=O)OC(N)F + O=C(O)c1ccccc1,-0.8
acetoxy,CC(=O)OC(NC(=O)c1ccccc1)OC(C)=O,CC(=O)OC(N)OC(C)=O + O=C(O)c1ccccc1,-0.5
nitro,CC(=O)OC(NC(=O)c1ccccc1)[N+](=O)[O-],CC(=O)OC(N)[N+](=O)[O-] + O=C(O)c1ccccc1,2.0
chloro,CC(=O)OC(Cl)NC(=O)c1ccccc1,CC(=O)OC(N)Cl + O=C(O)c1ccccc1,2.8
dimethylamino,CC(=O)OC(NC(=O)c1ccccc1)N(C)C,CC(=O)OC(N)N(C)C + O=C(O)c1ccccc1,3.6
ethynyl,C#CC(NC(=O)c1ccccc1)OC(C)=O,C#CC(N)OC(C)=O + O=C(O)c1ccccc1,4.8
amino,CC(=O)OC(N)NC(=O)c1ccccc1,CC(=O)OC(N)N + O=C(O)c1ccccc1,5.0
hydroxy,CC(=O)OC(O)NC(=O)c1ccccc1,CC(=O)OC(N)O + O=C(O)c1ccccc1,5.7
cyano,CC(=O)OC(C#N)NC(=O)c1ccccc1,CC(=O)OC(N)C#N + O=C(O)c1ccccc1,9.6
methoxycarbonyl,COC(=O)C(NC(=O)c1ccccc1)OC(C)=O,COC(=O)C(N)OC(C)=O + O=C(O)c1ccccc1,10.7
acetyl,CC(=O)OC(NC(=O)c1ccccc1)C(C)=O,CC(=O)OC(N)C(C)=O + O=C(O)c1ccccc1,11.5
carboxy,CC(=O)OC(NC(=O)c1ccccc1)C(=O)O,CC(=O)OC(N)C(=O)O + O=C(O)c1ccccc1,15.6